One bond to hydrogen stretched or pressed, computed positions (Å) and forces (eV/Å, ±0.009). Atoms in the order of the SMILES, hydrogens last

| molecule | bond | relaxed length (Å) | length (Å) | force on H, away from its neighbour (eV/Å) | energy above the relaxed shape (eV) |
| --- | --- | --- | --- | --- | --- |
| CC(=O)OCSCCCl | C5–H13 | 1.089 | 0.958 | 6.440 | 0.369 |

## CC(=O)OCSCCCl

Positions:
C1 -0.257 1.281 2.624
C2 0.396 0.047 2.080
O3 1.290 -0.568 2.598
O4 -0.156 -0.310 0.897
C5 0.428 -1.485 0.310
S6 -0.439 -1.943 -1.176
C7 0.126 -0.639 -2.294
C8 -0.699 0.622 -2.150
Cl9 -0.091 1.877 -3.271
H10 -0.131 2.103 1.921
H11 0.194 1.534 3.576
H12 -1.324 1.108 2.744
H13 0.360 -2.220 0.920
H14 1.479 -1.297 0.101
H15 0.031 -1.037 -3.303
H16 1.181 -0.442 -2.108
H17 -0.636 1.027 -1.146
H18 -1.738 0.441 -2.405

Forces:
C1 0.005 -0.009 -0.003
C2 -0.037 -0.011 -0.037
O3 0.008 -0.017 -0.005
O4 -0.027 0.132 0.042
C5 0.545 4.728 -3.961
S6 0.009 0.030 -0.055
C7 -0.009 -0.005 -0.012
C8 0.006 0.009 0.010
Cl9 -0.001 -0.005 -0.004
H10 0.002 0.002 -0.002
H11 -0.007 0.003 -0.001
H12 0.008 0.002 0.002
H13 -0.499 -4.932 4.111
H14 0.002 0.077 -0.079
H15 0.005 0.001 -0.008
H16 -0.008 0.000 0.003
H17 0.001 -0.006 -0.009
H18 -0.002 0.001 0.009